Calculated forces (±0.2 kcal/mol/Å), one bond to hydrogen stretched or pressed. Atoms in the order of the SMILES, hydrogens last

molecule                      bond     relaxed length (Å)  length (Å)  force on H, away from its neighbour (kcal/mol/Å)  energy above the relaxed shape (kcal/mol)
C#CCCC#CC=O                   C1–H9    1.062               1.273       -110.3                                            14.2
N/C=C\C=C/c1ccc(Cl)cc1        C4–H17   1.085               1.409       -105.7                                            23.3
O=C(O)Cc1ncccc1-c1ccco1       C12–H22  1.078               1.293       -99.1                                             13.1
CSC[C@H](Br)Oc1ccccc1         C1–H14   1.087               1.196       -60.6                                             3.6
C=C(C)[C@H](Nc1ccccc1)C(=O)O  C4–H20   1.097               1.317       -84.0                                             11.4
CS[C@H](N)CC(C)=O             C1–H9    1.087               0.955       150.0                                             8.6